Enthalpies of homolysis (computed, gas phase, 298.15 K, some bonds left out, from a machine-learned potential, ±2 kJ/mol):

NC(=O)C1COC(C(F)(F)F)C1:

bond	radicals formed	enthalpy of homolysis (kJ/mol)
C-C	N[C]=O + FC(F)(F)C1C[CH]CO1	359
C-H	NC(=O)[C]1COC(C(F)(F)F)C1 + [H]	390
C-C	NC(=O)C1C[CH]OC1 + F[C](F)F	395
C-H	NC(=O)C1[CH]OC(C(F)(F)F)C1 + [H]	397
C-H	NC(=O)C1CO[C](C(F)(F)F)C1 + [H]	399
C-H	NC(=O)C1[CH]C(C(F)(F)F)OC1 + [H]	415
C-N	[NH2] + O=[C]C1COC(C(F)(F)F)C1	417
N-H	[NH]C(=O)C1COC(C(F)(F)F)C1 + [H]	475
C-F	NC(=O)C1COC([C](F)F)C1 + [F]	532

CC(=O)Oc1ccc(C(F)(F)F)o1:

bond	radicals formed	enthalpy of homolysis (kJ/mol)
C-O	C[C]=O + [O]c1ccc(C(F)(F)F)o1	242
C-C	[CH3] + O=[C]Oc1ccc(C(F)(F)F)o1	404
C-H	[CH2]C(=O)Oc1ccc(C(F)(F)F)o1 + [H]	411
C-O	CC([O])=O + FC(F)(F)c1cc[c]o1	447
C-C	CC(=O)Oc1cc[c]o1 + F[C](F)F	487
C-F	CC(=O)Oc1ccc([C](F)F)o1 + [F]	497
C-H	CC(=O)Oc1c[c]c(C(F)(F)F)o1 + [H]	506
C-H	CC(=O)Oc1[c]cc(C(F)(F)F)o1 + [H]	509

CC#CC1C(=O)NC(=O)C1CC:

bond	radicals formed	enthalpy of homolysis (kJ/mol)
C-H	CC#C[C]1C(=O)NC(=O)C1CC + [H]	340
C-C	CC#CC1[CH]C(=O)NC1=O + [CH2]C	359
C-C	[CH2]C1C(=O)NC(=O)C1C#CC + [CH3]	379
C-H	[CH2]C#CC1C(=O)NC(=O)C1CC + [H]	383
C-H	CC#CC1[C](CC)C(=O)NC1=O + [H]	383
C-H	CC#CC1C(=O)NC(=O)C1[CH]C + [H]	415
C-H	[CH2]CC1C(=O)NC(=O)C1C#CC + [H]	424
C-C	[C]#CC + CCC1[CH]C(=O)NC1=O	488
C-C	[CH3] + [C]#CC1C(=O)NC(=O)C1CC	530

CSCSCC=O:

bond	radicals formed	enthalpy of homolysis (kJ/mol)
C-S	C[S] + [CH2]SCC=O	277
C-S	CSC[S] + [CH2]C=O	277
C-S	[CH2]SC + O=CC[S]	281
C-S	[CH3] + O=CCSC[S]	310
C-C	[CH2]SCSC + [CH]=O	316
C-H	CSCS[CH]C=O + [H]	349
C-H	CSCSC[C]=O + [H]	369
C-H	CS[CH]SCC=O + [H]	374
C-H	[CH2]SCSCC=O + [H]	393

C#CCCN:

bond	radicals formed	enthalpy of homolysis (kJ/mol)
C-C	C#C[CH2] + [CH2]N	302
C-N	C#CC[CH2] + [NH2]	365
C-H	C#C[CH]CN + [H]	377
C-H	C#CC[CH]N + [H]	387
N-H	C#CCC[NH] + [H]	419
C-C	[C]#C + [CH2]CN	528
C-H	[C]#CCCN + [H]	556

CC(C)(C)C1CCCC1C#N:

bond	radicals formed	enthalpy of homolysis (kJ/mol)
C-C	C[C](C)C + N#CC1[CH]CCC1	350
C-C	[CH3] + C[C](C)C1CCCC1C#N	361
C-H	CC(C)(C)C1CCC[C]1C#N + [H]	369
C-H	CC(C)(C)[C]1CCCC1C#N + [H]	398
C-H	CC(C)(C)C1[CH]CCC1C#N + [H]	404
C-H	CC(C)(C)C1C[CH]CC1C#N + [H]	407
C-H	CC(C)(C)C1CC[CH]C1C#N + [H]	410
C-H	[CH2]C(C)(C)C1CCCC1C#N + [H]	424
C-C	CC(C)(C)C1[CH]CCC1 + [C]#N	494